Distorted molecules: calculated positions (Å), displacements from the relaxed shape (Å), forces (meV/Å, ±9) and work on the way back, half of force times distance (meV); atoms in the order of the SMILES, hydrogens last

COCCCOP(=O)(OC)OC

27
positions, displacements, forces, work
C -0.427 -2.893 2.485 0.064 -0.002 -0.060 -1407 229 7182 261
O -0.407 -2.675 1.257 -0.021 0.005 0.099 1913 2069 -8928 457
C 0.794 -1.966 0.830 0.016 -0.017 -0.002 -1600 2422 633 34
C 0.782 -1.734 -0.678 -0.022 -0.011 -0.016 904 581 1139 22
C -0.386 -0.945 -1.125 0.001 -0.017 0.024 -1922 1789 -2720 49
O -0.495 0.392 -0.554 -0.081 0.008 -0.017 1238 469 173 50
P 0.306 1.621 -1.273 -0.006 0.049 0.016 1316 -3118 503 76
O 1.594 1.202 -1.886 0.028 -0.010 0.044 -1786 897 621 16
O -0.791 2.126 -2.243 -0.054 -0.048 0.044 3277 -147 -1014 107
C -1.969 2.589 -1.792 0.050 -0.016 0.027 -3052 2510 -1818 121
O 0.363 2.646 -0.094 0.000 -0.021 0.066 -435 657 -921 37
C 1.331 2.488 0.934 0.021 -0.006 0.033 -51 -825 -1003 15
H 0.356 -3.468 2.873 -0.009 -0.011 -0.052 1830 -820 687 22
H -1.287 -3.458 2.711 0.113 0.000 -0.011 -1338 -771 421 78
H -0.535 -1.967 3.087 0.014 -0.027 0.002 316 -91 171 -4
H 0.836 -0.931 1.388 0.061 0.060 0.023 -320 -1718 -900 72
H 1.669 -2.469 1.148 -0.001 0.035 0.001 828 -940 278 17
H 1.729 -1.241 -0.988 0.010 -0.041 -0.046 -608 -242 248 4
H 0.736 -2.686 -1.139 -0.062 0.003 0.031 -35 -1002 -669 11
H -0.430 -0.750 -2.281 -0.070 0.072 -0.048 456 -841 1902 92
H -1.367 -1.378 -0.884 -0.049 0.025 -0.030 577 -237 143 19
H -2.549 2.762 -2.748 0.062 -0.058 -0.047 275 200 1237 26
H -1.899 3.534 -1.233 0.010 0.032 -0.019 83 -392 -142 5
H -2.504 1.866 -1.265 -0.012 0.046 -0.032 -753 -1171 1225 42
H 1.311 3.357 1.500 0.039 -0.040 0.002 -352 1408 1230 34
H 1.042 1.616 1.476 0.009 -0.019 -0.034 175 -510 713 6
H 2.321 2.418 0.530 0.013 0.063 0.039 474 -403 -390 17

Sum of the work: 1685 meV. Energy above the relaxed shape: 1596 meV

C=C(C)[C@H](O)/C=C\P(C)C

25
positions, displacements, forces, work
C -2.213 -2.749 -0.579 0.000 0.000 0.000 -15 12 7 0
C -1.677 -1.544 -0.380 0.000 0.000 0.000 56 59 -33 0
C -2.163 -0.600 0.677 0.000 0.000 0.000 2745 1385 -1730 0
C -0.520 -1.034 -1.214 0.000 0.000 0.000 3 -22 -1 0
O -0.282 -1.814 -2.374 0.000 0.000 0.000 -17 -3 -20 0
C 0.749 -1.084 -0.416 0.000 0.000 0.000 5 34 8 0
C 1.373 -0.042 0.142 0.000 0.000 0.000 -16 -3 -4 0
P 0.838 1.693 0.024 0.000 0.000 0.000 3 -4 -11 0
C 2.461 2.447 -0.396 0.000 0.000 0.000 14 -25 -17 0
C 0.813 2.092 1.819 0.000 0.000 0.000 6 -4 13 0
H -3.046 -3.088 0.022 0.000 0.000 0.000 7 -6 5 0
H -1.829 -3.418 -1.334 0.000 0.000 0.000 2 -4 -1 0
H -2.461 0.355 0.239 0.000 0.000 0.000 68 7 -22 0
H -2.943 -0.985 1.173 0.068 0.033 -0.042 -2925 -1459 1836 162
H -1.370 -0.387 1.396 0.000 0.000 0.000 54 31 -42 0
H -0.732 0.005 -1.485 0.000 0.000 0.000 -1 -3 -3 0
H -1.109 -1.867 -2.860 0.000 0.000 0.000 15 -1 4 0
H 1.147 -2.087 -0.294 0.000 0.000 0.000 9 -12 -1 0
H 2.278 -0.236 0.714 0.000 0.000 0.000 9 -5 0 0
H 2.720 2.200 -1.425 0.000 0.000 0.000 -2 4 20 0
H 3.255 2.097 0.265 0.000 0.000 0.000 -12 4 -4 0
H 2.383 3.530 -0.314 0.000 0.000 0.000 1 13 0 0
H 0.721 3.171 1.942 0.000 0.000 0.000 0 4 -1 0
H -0.049 1.623 2.292 0.000 0.000 0.000 -4 -5 -2 0
H 1.721 1.754 2.322 0.000 0.000 0.000 -5 6 -3 0

Sum of the work: 162 meV. Energy above the relaxed shape: 150 meV

C=Cc1ccc(Cc2ccccc2)[nH]1

27
positions, displacements, forces, work
C -1.442 3.051 -1.774 0.000 0.000 0.000 24 5 13 0
C -2.222 1.976 -1.939 0.000 0.000 0.000 -42 5 -31 0
C -2.141 0.734 -1.204 0.000 0.000 0.000 29 -7 35 0
C -2.925 -0.396 -1.307 0.000 0.000 0.000 -22 -2 -26 0
C -2.433 -1.351 -0.381 0.000 0.000 0.000 -1 -40 10 0
C -1.363 -0.781 0.270 0.000 0.000 0.000 -9 4 16 0
C -0.483 -1.303 1.359 0.000 0.000 0.000 -57 65 162 0
C 0.973 -0.964 1.143 0.000 0.000 0.000 -37 -841 -1422 0
C 1.672 -0.186 2.062 0.000 0.000 0.000 45 -142 -282 0
C 3.008 0.142 1.846 0.000 0.000 0.000 40 37 44 0
C 3.658 -0.304 0.705 0.000 0.000 0.000 -274 -116 -10 0
C 2.968 -1.084 -0.221 0.000 0.000 0.000 -1482 -786 -505 0
C 1.592 -1.455 -0.062 -0.043 -0.048 -0.058 3601 3866 4642 305
N -1.203 0.482 -0.231 0.000 0.000 0.000 -6 42 -30 0
H -0.649 3.084 -1.038 0.000 0.000 0.000 -6 -1 -4 0
H -1.582 3.935 -2.377 0.000 0.000 0.000 -1 -2 -3 0
H -3.004 2.002 -2.689 0.000 0.000 0.000 20 1 21 0
H -3.757 -0.512 -1.981 0.000 0.000 0.000 5 4 0 0
H -2.816 -2.342 -0.201 0.000 0.000 0.000 1 7 1 0
H -0.800 -0.902 2.326 0.000 0.000 0.000 -36 -15 -3 0
H -0.614 -2.385 1.407 0.000 0.000 0.000 -2 9 12 0
H 1.167 0.162 2.955 0.000 0.000 0.000 -20 -26 -38 0
H 3.537 0.746 2.572 0.000 0.000 0.000 -9 -7 -18 0
H 4.695 -0.050 0.534 0.000 0.000 0.000 -30 -30 -31 0
H 3.469 -1.436 -1.112 0.000 0.000 0.000 159 51 -10 0
H 1.095 -2.000 -0.731 0.000 0.000 0.000 -1883 -2069 -2546 0
H -0.441 1.091 0.009 0.000 0.000 0.000 -8 -13 2 0

Sum of the work: 305 meV. Energy above the relaxed shape: 293 meV

CC#C[C@H]1O[C@H]1CN

17
positions, displacements, forces, work
C -2.814 -1.152 -0.353 0.123 -0.011 0.087 -5540 3181 -3661 517
C -1.460 -1.092 -0.241 0.051 0.052 -0.109 10211 -547 5381 47
C -0.257 -1.185 0.386 0.072 -0.027 0.275 -11355 121 -5552 1174
C 1.081 -1.132 0.508 0.005 0.040 0.070 1221 -4063 1865 13
O 2.039 -1.013 -0.701 0.030 0.103 -0.046 -1145 -1774 -387 100
C 1.747 -0.004 0.141 -0.177 -0.013 -0.074 8468 4060 3602 909
C 1.392 1.343 -0.283 0.044 0.075 0.079 -1604 -3562 -6006 406
N 0.855 1.959 0.750 -0.004 -0.134 0.010 16289 13862 -11389 1018
H -3.082 -1.666 -1.352 0.062 0.121 -0.061 77 518 1674 17
H -3.475 -1.454 0.461 0.037 0.049 0.051 594 -307 -19 -3
H -3.347 0.128 -0.637 -0.067 0.265 0.044 1590 -3441 814 491
H 1.394 -1.880 1.320 0.030 -0.016 0.102 431 1535 -1229 68
H 2.685 0.190 0.995 -0.090 0.050 0.121 -2023 -404 -2058 44
H 0.609 1.075 -1.204 0.021 0.079 -0.105 1523 1009 1448 20
H 2.205 1.981 -0.702 0.067 0.166 0.176 -286 -1222 157 97
H 0.239 1.795 1.191 0.223 0.111 0.069 -18597 -6070 12522 1978
H 0.679 2.983 0.246 0.063 -0.034 -0.166 146 -2894 2839 182

Sum of the work: 7080 meV. Energy above the relaxed shape: 7295 meV